Bond dissociation enthalpies, calculated (isolated molecules, 298.15 K, from a machine-learned potential, ±2 kJ/mol)

COC(O)(C[N+](=O)[O-])c1ccc(F)cc1

bond	radicals formed	bond dissociation enthalpy (kJ/mol)
C-O	methyl radical, [CH3] + [O]C(O)(C[N+](=O)[O-])c1ccc(F)cc1	370.6
C-O	methoxy radical, C[O] + O=[N+]([O-])C[C](O)c1ccc(F)cc1	334.3
C-O	CO[C](C[N+](=O)[O-])c1ccc(F)cc1 + hydroxyl radical, [OH]	384.9
C-C	CO[C](O)c1ccc(F)cc1 + [CH2][N+](=O)[O-]	342.4
C-C	CO[C](O)C[N+](=O)[O-] + Fc1cc[c]cc1	424.9
C-F	COC(O)(C[N+](=O)[O-])c1cc[c]cc1 + fluorine atom, [F]	530.0
C-H	[CH2]OC(O)(C[N+](=O)[O-])c1ccc(F)cc1 + hydrogen atom, [H]	410.7
O-H	COC([O])(C[N+](=O)[O-])c1ccc(F)cc1 + hydrogen atom, [H]	468.6
C-H	COC(O)([CH][N+](=O)[O-])c1ccc(F)cc1 + hydrogen atom, [H]	426.1
C-H	COC(O)(C[N+](=O)[O-])c1[c]cc(F)cc1 + hydrogen atom, [H]	475.0
C-H	COC(O)(C[N+](=O)[O-])c1c[c]c(F)cc1 + hydrogen atom, [H]	482.6
C-N	[CH2]C(O)(OC)c1ccc(F)cc1 + O=[N+][O-]	265.5

CSc1ccncn1

bond	radicals formed	bond dissociation enthalpy (kJ/mol)
C-S	methyl radical, [CH3] + [S]c1ccncn1	324.2
C-S	C[S] + [c]1ccncn1	355.7
C-H	[CH2]Sc1ccncn1 + hydrogen atom, [H]	398.3
C-H	CSc1[c]cncn1 + hydrogen atom, [H]	478.9
C-H	CSc1c[c]ncn1 + hydrogen atom, [H]	449.0
C-H	CSc1ccn[c]n1 + hydrogen atom, [H]	453.8

CS(=O)(=O)C1CCN(C2CC2)C(=O)C1

bond	radicals formed	bond dissociation enthalpy (kJ/mol)
C-S	methyl radical, [CH3] + O=C1CC([S](=O)=O)CCN1C1CC1	301.5
C-S	C[S](=O)=O + O=C1C[CH]CCN1C1CC1	298.3
C-N	CS(=O)(=O)C1CC[N]C(=O)C1 + [CH]1CC1	427.1
C-H	[CH2]S(=O)(=O)C1CCN(C2CC2)C(=O)C1 + hydrogen atom, [H]	437.4
C-H	CS(=O)(=O)[C]1CCN(C2CC2)C(=O)C1 + hydrogen atom, [H]	406.6
C-H	CS(=O)(=O)C1[CH]CN(C2CC2)C(=O)C1 + hydrogen atom, [H]	412.6
C-H	CS(=O)(=O)C1C[CH]N(C2CC2)C(=O)C1 + hydrogen atom, [H]	383.6
C-H	CS(=O)(=O)C1CCN([C]2CC2)C(=O)C1 + hydrogen atom, [H]	427.8
C-H	CS(=O)(=O)C1CCN(C2[CH]C2)C(=O)C1 + hydrogen atom, [H]	461.1
C-H	CS(=O)(=O)C1[CH]C(=O)N(C2CC2)CC1 + hydrogen atom, [H]	395.3

CSCC=NCN(C)C

bond	radicals formed	bond dissociation enthalpy (kJ/mol)
C-S	methyl radical, [CH3] + CN(C)CN=CC[S]	313.3
C-S	C[S] + [CH2]C=NCN(C)C	263.6
C-C	[CH2]SC + [CH]=NCN(C)C	347.3
C-N	CSCC=[N] + [CH2]N(C)C	290.1
C-N	[CH2]N=CCSC + C[N]C	291.5
C-N	C[N]CN=CCSC + methyl radical, [CH3]	336.3
C-H	[CH2]SCC=NCN(C)C + hydrogen atom, [H]	393.3
C-H	CS[CH]C=NCN(C)C + hydrogen atom, [H]	350.3
C-H	CSC[C]=NCN(C)C + hydrogen atom, [H]	407.3
C-H	CSCC=N[CH]N(C)C + hydrogen atom, [H]	320.8
C-H	[CH2]N(C)CN=CCSC + hydrogen atom, [H]	384.8

O=C(NCO)OCC(F)(F)F

bond	radicals formed	bond dissociation enthalpy (kJ/mol)
C-N	O=[C]OCC(F)(F)F + [NH]CO	437.7
C-N	[NH]C(=O)OCC(F)(F)F + [CH2]O	416.6
C-O	[CH2]NC(=O)OCC(F)(F)F + hydroxyl radical, [OH]	391.0
C-O	O=[C]NCO + [O]CC(F)(F)F	421.2
C-O	[O]C(=O)NCO + [CH2]C(F)(F)F	373.0
C-C	[CH2]OC(=O)NCO + F[C](F)F	403.4
C-F	O=C(NCO)OC[C](F)F + fluorine atom, [F]	533.2
N-H	O=C([N]CO)OCC(F)(F)F + hydrogen atom, [H]	461.7
C-H	O=C(N[CH]O)OCC(F)(F)F + hydrogen atom, [H]	397.1
O-H	[O]CNC(=O)OCC(F)(F)F + hydrogen atom, [H]	449.9
C-H	O=C(NCO)O[CH]C(F)(F)F + hydrogen atom, [H]	417.7

O=CSc1ccccc1

bond	radicals formed	bond dissociation enthalpy (kJ/mol)
C-S	formyl radical, [CH]=O + [S]c1ccccc1	277.9
C-S	O=C[S] + phenyl radical, [c]1ccccc1	374.1
C-H	O=[C]Sc1ccccc1 + hydrogen atom, [H]	363.8
C-H	O=CSc1[c]cccc1 + hydrogen atom, [H]	475.4
C-H	O=CSc1c[c]ccc1 + hydrogen atom, [H]	472.4
C-H	O=CSc1cc[c]cc1 + hydrogen atom, [H]	472.9

CCCNc1cccc(SC)c1

bond	radicals formed	bond dissociation enthalpy (kJ/mol)
C-C	methyl radical, [CH3] + [CH2]CNc1cccc(SC)c1	376.2
C-C	ethyl radical, [CH2]C + [CH2]Nc1cccc(SC)c1	336.0
C-N	[CH2]CC + CSc1cccc([NH])c1	305.8
C-N	CCC[NH] + CSc1c[c]ccc1	420.3
C-S	CCCNc1c[c]ccc1 + C[S]	361.3
C-S	CCCNc1cccc([S])c1 + methyl radical, [CH3]	279.3
C-H	[CH2]CCNc1cccc(SC)c1 + hydrogen atom, [H]	424.9
C-H	C[CH]CNc1cccc(SC)c1 + hydrogen atom, [H]	414.4
C-H	CC[CH]Nc1cccc(SC)c1 + hydrogen atom, [H]	381.1
N-H	CCC[N]c1cccc(SC)c1 + hydrogen atom, [H]	372.0
C-H	CCCNc1[c]ccc(SC)c1 + hydrogen atom, [H]	475.2
C-H	CCCNc1c[c]cc(SC)c1 + hydrogen atom, [H]	469.2
C-H	CCCNc1cc[c]c(SC)c1 + hydrogen atom, [H]	473.8
C-H	[CH2]Sc1cccc(NCCC)c1 + hydrogen atom, [H]	391.8
C-H	CCCNc1[c]c(SC)ccc1 + hydrogen atom, [H]	474.2

C[Si](C)(C)C(CO)CCc1ccccc1

bond	radicals formed	bond dissociation enthalpy (kJ/mol)
C-Si	methyl radical, [CH3] + C[Si](C)C(CO)CCc1ccccc1	387.8
C-Si	C[Si](C)C + OC[CH]CCc1ccccc1	366.8
C-C	C[Si](C)(C)[CH]CCc1ccccc1 + [CH2]O	336.5
C-O	[CH2]C(CCc1ccccc1)[Si](C)(C)C + hydroxyl radical, [OH]	379.6
C-C	C[Si](C)(C)[CH]CO + [CH2]Cc1ccccc1	358.6
C-C	[CH2]C(CO)[Si](C)(C)C + benzyl radical, [CH2]c1ccccc1	308.8
C-C	[CH2]CC(CO)[Si](C)(C)C + phenyl radical, [c]1ccccc1	428.3
C-H	[CH2][Si](C)(C)C(CO)CCc1ccccc1 + hydrogen atom, [H]	423.0
C-H	C[Si](C)(C)[C](CO)CCc1ccccc1 + hydrogen atom, [H]	389.4
C-H	C[Si](C)(C)C([CH]O)CCc1ccccc1 + hydrogen atom, [H]	390.7
O-H	C[Si](C)(C)C(C[O])CCc1ccccc1 + hydrogen atom, [H]	436.5
C-H	C[Si](C)(C)C([CH]Cc1ccccc1)CO + hydrogen atom, [H]	399.7
C-H	C[Si](C)(C)C(CO)C[CH]c1ccccc1 + hydrogen atom, [H]	363.7
C-H	C[Si](C)(C)C(CO)CCc1[c]cccc1 + hydrogen atom, [H]	470.0
C-H	C[Si](C)(C)C(CO)CCc1c[c]ccc1 + hydrogen atom, [H]	470.3
C-H	C[Si](C)(C)C(CO)CCc1cc[c]cc1 + hydrogen atom, [H]	472.1